Computed geometry (isolated molecules, Å, at the energy minimum):

25
C10H12O2S
C -1.888 -0.724 -2.342
H 3.279 2.705 1.592
H -0.338 -2.202 -2.662
C -2.319 -0.618 0.143
C -1.423 -2.128 -2.724
O 2.308 1.292 -0.095
C -1.478 -0.362 -0.941
C 3.078 1.927 2.321
H 3.035 2.338 3.323
C 1.522 1.082 0.797
H 4.485 0.625 0.979
H -1.847 -2.872 -2.049
C -0.227 0.193 -0.690
C -0.674 0.230 1.686
H -2.973 -0.659 -2.430
H 0.453 0.409 -1.503
H -3.297 -1.047 -0.036
O 1.784 1.371 2.087
C -1.924 -0.325 1.443
S 4.408 0.716 2.311
H -1.725 -2.377 -3.740
H -1.466 0.001 -3.039
H -0.356 0.462 2.691
C 0.175 0.489 0.611
H -2.591 -0.529 2.268
SMILES: CCc1cccc(C(=O)OCS)c1

16
C5H6F2O2S
C 0.927 -0.861 0.659
F -1.274 0.279 -2.803
H 2.745 0.287 0.528
O 0.471 1.199 -0.447
C 2.174 -0.278 1.259
C -1.933 0.446 -1.629
H -1.935 -0.433 0.318
C 0.053 0.100 -0.163
O 0.582 -2.011 0.795
C -1.300 -0.416 -0.570
H 2.774 -1.084 1.671
F -3.215 0.043 -1.827
S 1.713 0.809 2.642
H -1.938 1.507 -1.394
H -1.224 -1.443 -0.921
H 1.379 1.857 1.883
SMILES: O=C(CS)C(=O)CC(F)F

23
C9H10N2O2
H 0.324 -1.822 -2.310
H 1.027 -2.340 0.166
H -0.067 -1.881 1.466
H 1.877 -0.310 1.176
C 0.284 -1.600 0.474
C 2.495 -0.669 -1.343
H -2.104 3.632 3.430
C -1.595 2.641 1.941
H 1.812 1.224 -0.832
O -2.422 3.140 1.224
C 0.101 0.783 1.106
N 0.327 0.197 -1.846
N 3.342 -1.388 -1.662
H -0.322 0.937 -1.606
C 0.987 -0.235 0.549
H -1.196 -0.992 -2.594
H -1.647 -0.897 -0.170
C 1.409 0.212 -0.879
O -1.439 2.958 3.237
C -0.863 -1.568 -0.529
C -0.371 -1.090 -1.891
C -0.654 1.631 1.515
H -1.303 -2.561 -0.622
SMILES: N#C[C@H]1NCCC[C@@H]1C#CC(=O)O

29
C8H18O2Si
C -0.954 1.234 0.723
C -1.372 -0.196 0.448
H -2.771 -1.690 1.110
H 3.784 -2.925 -0.592
O -0.205 -1.015 0.704
H 0.909 1.986 -2.116
H 1.470 3.514 -0.201
H -0.748 1.336 1.793
C 1.185 -2.851 0.282
H 1.042 -3.925 0.176
H 2.111 -2.699 -2.311
H -2.227 -0.578 2.382
H 1.532 -2.623 1.288
H 2.640 -0.828 -0.893
C -0.116 -2.164 0.012
C 0.573 3.162 0.309
C 0.256 1.721 -0.071
O -0.956 -2.556 -0.760
H -1.813 1.877 0.504
H -0.109 0.570 -1.891
H 1.109 1.097 0.205
Si 2.499 -2.295 -0.948
C -2.510 -0.658 1.333
H -3.387 -0.036 1.163
H -0.250 3.822 0.029
H -1.643 -0.331 -0.597
C 0.044 1.602 -1.576
H 0.733 3.263 1.382
H -0.828 2.182 -1.887
SMILES: CC(C)C[C@H](C)OC(=O)C[SiH3]

23
C9H10N2O2
H -1.096 -3.096 0.428
H -3.913 0.818 -0.190
H 4.934 -1.395 0.905
C 1.392 1.122 -0.455
C 1.546 -0.133 0.142
H -0.699 3.464 -0.925
H 0.817 3.363 -1.553
N -0.051 2.867 -1.421
H -2.188 1.846 -1.704
H -0.158 -3.783 1.773
O 0.612 -2.086 1.036
C 3.960 -1.033 0.687
N -2.235 1.441 -0.773
C 0.142 1.633 -0.760
C -0.986 0.859 -0.464
H -1.757 -0.945 0.350
O -3.272 0.470 -0.814
C 2.848 -0.633 0.441
C -0.863 -0.381 0.148
C 0.401 -0.881 0.451
H 2.279 1.700 -0.680
H -1.181 -2.355 2.046
C -0.531 -2.864 1.332
SMILES: C#Cc1cc(N)c(NO)cc1OC

21
C9H10F2
H 0.413 -0.546 2.259
C 0.657 -1.341 1.549
H -1.083 3.271 -1.997
H -1.343 -1.765 0.993
F 0.700 -2.532 2.266
C -0.958 2.318 -1.505
H 2.071 -0.046 0.602
H -2.184 2.843 0.178
C -0.020 0.097 -1.456
C -0.426 -1.458 0.491
H 0.589 -0.673 -1.911
H 0.296 1.503 -3.044
C -0.634 -0.154 -0.229
C 2.029 -1.060 0.997
C -1.575 2.077 -0.282
H 2.778 -1.191 1.776
H -1.903 0.663 1.296
H -0.143 -2.245 -0.205
C -0.182 1.324 -2.091
F 2.329 -1.935 -0.034
C -1.413 0.849 0.348
SMILES: FC[C@H](F)Cc1ccccc1